**Electron affinities of radicals, computed (gas phase, 298.15 K, ±0.6 kcal/mol)**

| radical | anion | electron affinity (kcal/mol) |
| --- | --- | --- |
| N#Cc1ccc2c(C[NH])c[nH]c2c1 | N#Cc1ccc2c(C[NH-])c[nH]c2c1 | 28.9 |
| N#Cc1ccc2c([NH])c[nH]c2c1 | N#Cc1ccc2c([NH-])c[nH]c2c1 | 35.9 |
| N#Cc1ccc2c(C[O])c[nH]c2c1 | N#Cc1ccc2c(C[O-])c[nH]c2c1 | 55.4 |
| N#Cc1ccc2c([S])c[nH]c2c1 | N#Cc1ccc2c([S-])c[nH]c2c1 | 55.5 |
| N#Cc1ccc2c(c1)[N]C=C2N | N#Cc1ccc2c(N)c[n-]c2c1 | 56.6 |
| N#Cc1ccc2c(c1)[N]C=C2Cc1ccccc1 | N#Cc1ccc2c(Cc3ccccc3)c[n-]c2c1 | 70.8 |
| N#Cc1ccc2c(c1)[N]C=C2CN | N#Cc1ccc2c(CN)c[n-]c2c1 | 71.4 |
| N#Cc1ccc2c(c1)[N]C=C2S | N#Cc1ccc2c(S)c[n-]c2c1 | 71.8 |
| N#Cc1ccc2c(c1)[N]C=C2Cl | N#Cc1ccc2c(Cl)c[n-]c2c1 | 74.8 |
| N#Cc1ccc2c(c1)[N]C=C2CO | N#Cc1ccc2c(CO)c[n-]c2c1 | 75.2 |